**Conformers, computed (gas phase, atoms numbered as in the SMILES, hydrogens last, machine-learned potential, ±0.4 kJ/mol)**

FC(F)(F)c1n[nH]cc1COc1ccccn1:

conformer	shape	ΔE (kJ/mol)
1	F1-C2-C5-N6 -117°; C8-C9-C10-O11 -88°; C9-C10-O11-C12 81°; C10-O11-C12-C13 -178°	0.0
2	F1-C2-C5-N6 0°; C8-C9-C10-O11 -93°; C9-C10-O11-C12 78°; C10-O11-C12-C13 -175°	0.1
3	F1-C2-C5-N6 137°; C8-C9-C10-O11 12°; C9-C10-O11-C12 180°; C10-O11-C12-C13 -179°	3.5
4	F1-C2-C5-N6 -29°; C8-C9-C10-O11 -119°; C9-C10-O11-C12 -175°; C10-O11-C12-C13 176°	3.8
5	F1-C2-C5-N6 158°; C8-C9-C10-O11 59°; C9-C10-O11-C12 74°; C10-O11-C12-C13 -177°	4.3

CSCOC(=O)/C=C/NC(C)=O:

conformer	shape	ΔE (kJ/mol)
1	C1-S2-C3-O4 75°; S2-C3-O4-C5 -100°; C3-O4-C5-O6 -1°; O4-C5-C7-C8 180°; C7-C8-N9-C10 -179°	0.0
2	C1-S2-C3-O4 -76°; S2-C3-O4-C5 101°; C3-O4-C5-O6 2°; O4-C5-C7-C8 4°; C7-C8-N9-C10 -179°	1.7
3	C1-S2-C3-O4 69°; S2-C3-O4-C5 -179°; C3-O4-C5-O6 -1°; O4-C5-C7-C8 -179°; C7-C8-N9-C10 -180°	3.7
4	C1-S2-C3-O4 -69°; S2-C3-O4-C5 179°; C3-O4-C5-O6 1°; O4-C5-C7-C8 179°; C7-C8-N9-C10 179°	3.7
5	C1-S2-C3-O4 -70°; S2-C3-O4-C5 -180°; C3-O4-C5-O6 1°; O4-C5-C7-C8 0°; C7-C8-N9-C10 -179°	3.8